# Conformers of O=CC[C@H](Br)CCl, computed (gas phase, atoms numbered as in the SMILES, hydrogens last, ±0.004 eV)

conformer: shape | energy above the lowest (eV)
1: O1-C2-C3-C4 -13°; C2-C3-C4-Br5 -74°; C3-C4-C6-Cl7 -65° | 0.000
2: O1-C2-C3-C4 5°; C2-C3-C4-Br5 -171°; C3-C4-C6-Cl7 54° | 0.010
3: O1-C2-C3-C4 6°; C2-C3-C4-Br5 66°; C3-C4-C6-Cl7 -59° | 0.033
4: O1-C2-C3-C4 1°; C2-C3-C4-Br5 -167°; C3-C4-C6-Cl7 -174° | 0.064
5: O1-C2-C3-C4 -15°; C2-C3-C4-Br5 -75°; C3-C4-C6-Cl7 54° | 0.067